## Enthalpies of homolysis of CCc1cc(N)cc(-c2ccccc2)n1 (calculated, gas phase, 298.15 K, ±0.6 kcal/mol)

bond: radicals formed; enthalpy of homolysis (kcal/mol)
C-C: methyl radical, [CH3] + [CH2]c1cc(N)cc(-c2ccccc2)n1; 79.6
C-H: C[CH]c1cc(N)cc(-c2ccccc2)n1 + hydrogen atom, [H]; 88.3
N-H: CCc1cc([NH])cc(-c2ccccc2)n1 + hydrogen atom, [H]; 95.9
C-C: ethyl radical, [CH2]C + Nc1c[c]nc(-c2ccccc2)c1; 98.7
C-H: [CH2]Cc1cc(N)cc(-c2ccccc2)n1 + hydrogen atom, [H]; 101.8
C-N: CCc1c[c]cc(-c2ccccc2)n1 + amino radical, [NH2]; 105.9
C-H: CCc1cc(N)cc(-c2[c]cccc2)n1 + hydrogen atom, [H]; 111.2
C-H: CCc1cc(N)cc(-c2c[c]ccc2)n1 + hydrogen atom, [H]; 112.4
C-H: CCc1cc(N)[c]c(-c2ccccc2)n1 + hydrogen atom, [H]; 112.7
C-H: CCc1cc(N)cc(-c2cc[c]cc2)n1 + hydrogen atom, [H]; 112.8
C-H: CCc1[c]c(N)cc(-c2ccccc2)n1 + hydrogen atom, [H]; 113.7
C-C: CCc1cc(N)c[c]n1 + phenyl radical, [c]1ccccc1; 113.9